Electron affinities of radicals (calculated, gas phase, 298.15 K, ±0.018 eV)

radical      anion         electron affinity (eV)
C=CC1CC[N]1  C=CC1CC[N-]1  0.798